Enthalpies of isomers (computed, gas phase, 298.15 K, ±0.3 kcal/mol):

C5H10NO3P

isomer: ΔH relative to the lowest isomer listed (kcal/mol)
CP(C)/C(CC(=O)O)=N/O: 0.0
CP(C)/C(CC(=O)O)=N\O: 0.8

C16H19NS

C[C@H](c1ccccc1)[C@@H]1CCCc2scnc2C1: 0.0
C[C@H](c1ccccc1)[C@H]1CCCc2scnc2C1: 0.9

C14H21BrN4Si

C#Cc1nn[nH]c1/C(=C\[C@H]1CNCC[C@@H]1Br)[Si](C)(C)C: 0.0
C#Cc1nn[nH]c1/C(=C\[C@H]1CNCC[C@H]1Br)[Si](C)(C)C: 0.1
C#Cc1nn[nH]c1/C(=C/[C@H]1CNCC[C@@H]1Br)[Si](C)(C)C: 0.9
C#Cc1nn[nH]c1/C(=C/[C@H]1CNCC[C@H]1Br)[Si](C)(C)C: 3.3